## Bond dissociation enthalpies, computed (isolated molecules, 298.15 K, ±0.02 eV)

### C=CCNC(=O)OC

| bond | radicals formed | bond dissociation enthalpy (eV) |
| --- | --- | --- |
| C-H | [CH]=CCNC(=O)OC + [H] | 4.816 |
| C-H | C=[C]CNC(=O)OC + [H] | 4.727 |
| N-H | C=CC[N]C(=O)OC + [H] | 4.697 |
| C-N | C=CC[NH] + CO[C]=O | 4.417 |
| C-O | C=CCN[C]=O + C[O] | 4.307 |
| C-H | [CH2]OC(=O)NCC=C + [H] | 4.295 |
| C-C | [CH]=C + [CH2]NC(=O)OC | 4.076 |
| C-O | C=CCNC([O])=O + [CH3] | 3.790 |
| C-N | [CH2]C=C + COC([NH])=O | 3.517 |
| C-H | C=C[CH]NC(=O)OC + [H] | 3.430 |

### C=CCNC(=O)OCBr

| bond | radicals formed | bond dissociation enthalpy (eV) |
| --- | --- | --- |
| C-H | [CH]=CCNC(=O)OCBr + [H] | 4.768 |
| C-H | C=[C]CNC(=O)OCBr + [H] | 4.745 |
| N-H | C=CC[N]C(=O)OCBr + [H] | 4.648 |
| C-N | C=CC[NH] + O=[C]OCBr | 4.423 |
| C-H | C=CCNC(=O)O[CH]Br + [H] | 4.233 |
| C-O | C=CCN[C]=O + [O]CBr | 4.101 |
| C-C | [CH]=C + [CH2]NC(=O)OCBr | 4.016 |
| C-O | C=CCNC([O])=O + [CH2]Br | 3.707 |
| C-N | [CH2]C=C + [NH]C(=O)OCBr | 3.521 |
| C-H | C=C[CH]NC(=O)OCBr + [H] | 3.477 |
| C-Br | [CH2]OC(=O)NCC=C + [Br] | 2.892 |

### C=CCNC(=O)OCC#N

| bond | radicals formed | bond dissociation enthalpy (eV) |
| --- | --- | --- |
| C-C | [CH2]OC(=O)NCC=C + [C]#N | 4.970 |
| C-H | [CH]=CCNC(=O)OCC#N + [H] | 4.833 |
| C-H | C=[C]CNC(=O)OCC#N + [H] | 4.760 |
| N-H | C=CC[N]C(=O)OCC#N + [H] | 4.730 |
| C-N | C=CC[NH] + N#CCO[C]=O | 4.537 |
| C-O | C=CCN[C]=O + N#CC[O] | 4.339 |
| C-C | [CH]=C + [CH2]NC(=O)OCC#N | 4.109 |
| C-H | C=CCNC(=O)O[CH]C#N + [H] | 3.893 |
| C-N | [CH2]C=C + N#CCOC([NH])=O | 3.596 |
| C-H | C=C[CH]NC(=O)OCC#N + [H] | 3.474 |
| C-O | C=CCNC([O])=O + [CH2]C#N | 3.339 |

### C=CCNC(=O)OCC(=O)O

| bond | radicals formed | bond dissociation enthalpy (eV) |
| --- | --- | --- |
| C-H | [CH]=CCNC(=O)OCC(=O)O + [H] | 4.865 |
| O-H | C=CCNC(=O)OCC([O])=O + [H] | 4.830 |
| C-O | C=CCNC(=O)OC[C]=O + [OH] | 4.748 |
| C-H | C=[C]CNC(=O)OCC(=O)O + [H] | 4.725 |
| N-H | C=CC[N]C(=O)OCC(=O)O + [H] | 4.710 |
| C-N | C=CC[NH] + O=[C]OCC(=O)O | 4.542 |
| C-O | C=CCN[C]=O + [O]CC(=O)O | 4.391 |
| C-C | [CH]=C + [CH2]NC(=O)OCC(=O)O | 4.128 |
| C-H | C=CCNC(=O)O[CH]C(=O)O + [H] | 4.011 |
| C-C | [CH2]OC(=O)NCC=C + O=[C]O | 3.927 |
| C-O | C=CCNC([O])=O + [CH2]C(=O)O | 3.633 |
| C-N | [CH2]C=C + [NH]C(=O)OCC(=O)O | 3.583 |
| C-H | C=C[CH]NC(=O)OCC(=O)O + [H] | 3.544 |